**Computed electron affinities of radicals (isolated molecules, 298.15 K, machine-learned potential, ±1.8 kJ/mol)**

radical: anion; electron affinity (kJ/mol)
- ClC1=N[N]N=C1: Clc1cn[n-]n1; 355.3